Distorted molecules, calculated positions (Å) and forces (kcal/mol/Å, ±0.2). Atoms in the order of the SMILES, hydrogens last

**O=C1OC[C@H](c2ccc(Cl)cc2)[C@@H]1c1cccs1**

Energy above the relaxed shape: 215.8 kcal/mol

O1: at (2.482, -1.739, -1.360); force (-1.4, -50.8, -48.7)
C2: at (2.374, -0.939, -0.501); force (9.1, -9.3, -57.8)
O3: at (2.948, -1.144, 0.635); force (-16.2, 46.1, 94.9)
C4: at (2.510, 0.062, 1.519); force (49.7, -10.7, 3.6)
C5: at (1.287, 0.654, 0.835); force (153.4, 110.8, -57.9)
C6: at (0.040, 0.299, 1.150); force (-211.3, -128.4, 61.4)
C7: at (-0.381, -1.060, 1.567); force (619.5, 182.9, -139.8)
C8: at (-1.365, -1.504, 1.875); force (-576.7, -293.9, 150.2)
C9: at (-2.651, -0.791, 1.729); force (123.1, 95.0, -16.2)
Cl10: at (-4.227, -1.209, 1.955); force (-21.4, -19.5, 8.4)
C11: at (-2.297, 0.634, 1.406); force (-330.9, -156.0, 77.6)
C12: at (-1.186, 1.006, 1.134); force (337.6, 201.0, -96.8)
C13: at (1.787, 0.371, -0.720); force (-205.5, -29.2, 60.3)
C14: at (0.486, 0.612, -1.671); force (130.4, -35.6, 57.1)
C15: at (-0.108, -0.467, -2.183); force (-52.6, -48.2, -19.6)
C16: at (-1.132, -0.039, -3.054); force (21.3, 93.2, 16.0)
C17: at (-1.159, 1.373, -3.172); force (77.3, -120.1, 58.1)
S18: at (0.113, 2.129, -2.340); force (-7.0, -13.7, 12.1)
H19: at (2.213, -0.241, 2.530); force (15.7, -11.7, -6.8)
H20: at (3.528, 0.676, 1.536); force (-60.7, -17.8, 0.3)
H21: at (1.295, 1.786, 1.027); force (10.4, -27.0, -12.6)
H22: at (0.730, -1.735, 1.655); force (-78.4, 29.6, -2.6)
H23: at (-1.670, -2.666, 2.197); force (37.3, 65.2, -16.5)
H24: at (-3.212, 1.224, 1.443); force (11.6, 11.5, -7.9)
H25: at (-0.913, 2.163, 0.803); force (-31.6, -57.2, 20.9)
H26: at (2.419, 1.050, -0.920); force (115.7, 109.1, -32.1)
H27: at (-0.030, -1.580, -1.986); force (13.1, 42.8, 3.9)
H28: at (-1.872, -0.614, -3.450); force (-39.9, -36.7, -28.1)
H29: at (-1.742, 1.909, -3.707); force (-91.6, 78.4, -81.3)

**CC/C=N\OC(=O)CO**

Energy above the relaxed shape: 216.6 kcal/mol

C1: at (1.897, 1.197, 1.667); force (194.9, -255.4, -364.8)
C2: at (1.502, -0.530, 1.625); force (257.4, 99.6, 83.3)
C3: at (0.277, -0.582, 1.622); force (-502.9, -19.1, -44.6)
N4: at (-0.749, -0.504, 0.460); force (90.2, -16.9, 164.8)
O5: at (-0.003, -0.329, -0.641); force (35.0, -5.4, -26.0)
C6: at (-0.739, -0.275, -1.692); force (122.7, 117.1, -211.2)
O7: at (-0.101, 0.151, -2.885); force (-69.1, -66.6, 145.1)
C8: at (-2.141, -0.328, -1.772); force (-117.2, 78.0, 39.2)
O9: at (-2.726, -0.062, -3.039); force (-162.2, 4.6, 192.1)
H10: at (1.763, 1.463, 2.452); force (-93.7, 150.4, 371.8)
H11: at (3.130, 0.894, 1.700); force (-68.8, 32.8, -6.3)
H12: at (1.737, 1.527, 0.688); force (-20.3, 29.2, -14.7)
H13: at (1.952, -0.831, 2.575); force (1.5, -8.8, -9.3)
H14: at (1.845, -0.999, 0.818); force (58.0, -31.8, -77.2)
H15: at (-0.531, -0.701, 2.487); force (55.1, 8.7, -32.2)
H16: at (-2.820, 0.532, -1.018); force (61.4, -52.5, -39.2)
H17: at (-2.402, -1.210, -1.268); force (-26.8, -39.8, 3.4)
H18: at (-2.128, -0.153, -3.607); force (184.7, -24.1, -174.4)

**N#CC/C=C(\N)C1CC1**

Energy above the relaxed shape: 3.8 kcal/mol

N1: at (3.394, 1.455, 0.247); force (0.5, -0.2, 0.5)
C2: at (2.584, 1.349, -0.573); force (-2.0, 1.9, -2.5)
C3: at (1.543, 1.142, -1.588); force (-5.9, 47.6, -26.8)
C4: at (0.233, 0.690, -0.998); force (-1.0, 2.6, -1.3)
C5: at (0.098, -0.430, -0.272); force (0.8, -0.2, 0.2)
N6: at (1.144, -1.311, -0.014); force (-0.1, -0.2, 0.0)
C7: at (-1.208, -0.887, 0.266); force (-0.2, -0.8, -0.4)
C8: at (-2.284, 0.079, 0.645); force (-0.3, -0.4, 0.1)
C9: at (-1.523, -0.644, 1.722); force (0.2, 0.4, 0.8)
H10: at (1.933, 0.408, -2.299); force (-0.4, 1.9, -1.2)
H11: at (1.402, 2.169, -2.187); force (8.0, -52.8, 30.9)
H12: at (-0.643, 1.282, -1.210); force (0.2, -0.5, 0.3)
H13: at (0.995, -1.877, 0.805); force (0.1, 0.1, -0.2)
H14: at (2.071, -0.915, -0.016); force (0.0, 0.0, 0.1)
H15: at (-1.534, -1.841, -0.129); force (0.1, 0.3, 0.1)
H16: at (-3.306, -0.215, 0.461); force (0.2, 0.0, -0.1)
H17: at (-2.082, 1.131, 0.525); force (0.1, 0.3, 0.0)
H18: at (-2.026, -1.425, 2.272); force (0.1, 0.2, -0.2)
H19: at (-0.806, -0.065, 2.287); force (-0.4, -0.3, -0.3)

**C/C=C/[C@H]1C[C@H]1CC(=O)O**

Energy above the relaxed shape: 23.7 kcal/mol

C1: at (1.938, -0.286, -2.407); force (22.9, 61.5, -28.2)
C2: at (0.610, 0.016, -1.824); force (-39.0, -83.5, -77.5)
C3: at (0.285, 0.842, -0.891); force (54.6, 25.8, 25.6)
C4: at (-0.958, 1.068, -0.291); force (-91.4, 19.6, 2.8)
C5: at (-2.168, 0.104, -0.436); force (40.6, -17.7, 5.7)
C6: at (-1.481, 0.252, 0.863); force (11.2, 56.3, 51.7)
C7: at (-0.556, -0.676, 1.582); force (-62.9, -83.7, -93.0)
C8: at (0.489, -0.119, 2.363); force (25.1, 24.7, 45.5)
O9: at (0.672, 1.051, 2.614); force (4.3, -11.6, -6.7)
O10: at (1.203, -1.123, 2.920); force (28.7, 15.4, 18.2)
H11: at (2.661, 0.415, -1.923); force (-4.5, -15.4, -10.9)
H12: at (2.005, -0.100, -3.539); force (-9.0, -0.5, 36.1)
H13: at (2.292, -1.274, -2.308); force (3.2, -29.6, 12.3)
H14: at (-0.252, -0.591, -2.300); force (29.9, 21.6, 18.2)
H15: at (1.072, 1.422, -0.431); force (9.1, 4.8, 0.5)
H16: at (-1.248, 2.139, -0.309); force (2.3, -19.2, 8.0)
H17: at (-1.976, -0.864, -0.871); force (-1.9, 1.3, -11.8)
H18: at (-3.147, 0.482, -0.537); force (-17.4, 8.8, -2.8)
H19: at (-1.938, 0.895, 1.614); force (-9.5, 0.2, -7.1)
H20: at (-1.170, -1.447, 2.123); force (18.1, 18.3, 0.7)
H21: at (-0.141, -1.316, 0.729); force (3.8, 13.1, 29.3)
H22: at (1.881, -0.701, 3.506); force (-18.5, -10.4, -16.7)

**O=C(O)C/C=C/COS(=O)(=O)O**

Energy above the relaxed shape: 62.0 kcal/mol

O1: at (0.887, 1.093, 1.620); force (8.4, 33.9, -15.7)
C2: at (0.872, 2.081, 0.864); force (-4.6, -75.0, 62.2)
O3: at (1.222, 3.271, 1.237); force (37.6, 26.0, 54.4)
C4: at (0.409, 1.980, -0.486); force (-211.4, 51.4, 40.6)
C5: at (-0.575, 0.839, -0.742); force (58.3, -38.9, -8.7)
C6: at (-0.076, -0.284, -1.361); force (-47.5, 2.3, 5.0)
C7: at (-1.038, -1.557, -1.411); force (194.8, -22.5, -93.7)
O8: at (-0.298, -2.629, -0.631); force (-56.7, 47.4, -14.6)
S9: at (-0.449, -2.384, 0.904); force (156.5, -201.8, 61.0)
O10: at (-0.201, -3.728, 1.462); force (-36.1, 55.0, -34.0)
O11: at (-1.494, -1.642, 1.347); force (-103.9, 77.7, 8.3)
O12: at (0.897, -1.738, 1.316); force (-9.5, 116.9, -11.7)
H13: at (1.647, 3.207, 2.163); force (-24.6, 0.9, -45.0)
H14: at (-0.277, 2.952, -0.667); force (43.7, -38.1, 5.4)
H15: at (1.117, 1.986, -1.116); force (122.0, 2.2, -108.6)
H16: at (-1.560, 0.847, -0.273); force (7.8, 1.1, -3.7)
H17: at (0.951, -0.313, -1.830); force (-31.1, -3.1, 17.0)
H18: at (-0.944, -2.039, -2.459); force (-18.5, 22.8, 39.4)
H19: at (-1.930, -1.289, -1.106); force (-102.7, 12.6, 41.0)
H20: at (0.750, -0.650, 1.324); force (17.8, -70.9, 1.4)

**Cc1ccc(C[C@H](C)OC(=O)CC(N)=O)cc1**

Energy above the relaxed shape: 173.2 kcal/mol

C1: at (-1.487, 1.706, -3.300); force (20.8, 74.7, -53.9)
C2: at (-1.342, 1.152, -1.959); force (-56.7, -134.1, -11.5)
C3: at (-0.960, 1.683, -0.817); force (14.4, 67.2, -21.8)
C4: at (-1.039, 1.030, 0.394); force (190.9, 411.1, 29.6)
C5: at (-1.448, -0.052, 0.543); force (-98.6, -378.5, 89.1)
C6: at (-1.230, -0.817, 1.838); force (-123.1, 33.1, 22.9)
C7: at (-0.042, -1.601, 2.077); force (9.7, 20.9, -80.3)
C8: at (0.007, -2.011, 3.422); force (96.0, -205.8, -21.7)
O9: at (1.048, -0.700, 1.836); force (-13.0, -6.6, 26.0)
C10: at (1.580, -0.818, 0.645); force (88.2, 230.9, 168.0)
O11: at (1.491, -1.611, -0.106); force (-48.3, -225.6, -202.4)
C12: at (2.535, 0.325, 0.455); force (-20.3, 85.4, -22.9)
C13: at (2.299, 1.266, -0.828); force (38.6, 19.6, 45.6)
N14: at (2.327, 0.649, -1.978); force (-2.1, -223.1, 57.0)
O15: at (2.420, 2.478, -0.818); force (-14.9, 4.7, 27.8)
C16: at (-1.897, -0.805, -0.536); force (11.9, 33.1, -52.2)
C17: at (-1.782, -0.259, -1.783); force (37.8, 101.5, 90.7)
H18: at (-0.460, 2.182, -3.537); force (-33.3, -14.3, -2.9)
H19: at (-2.204, 2.666, -3.348); force (29.6, -53.5, 3.0)
H20: at (-1.731, 0.982, -4.161); force (5.3, 23.8, 38.5)
H21: at (-0.604, 2.667, -1.004); force (11.6, 24.1, 26.2)
H22: at (-0.457, 1.700, 1.282); force (-42.5, -47.8, -48.0)
H23: at (-1.405, -0.084, 2.663); force (10.5, -9.5, -8.8)
H24: at (-2.122, -1.524, 1.966); force (24.0, 16.3, -4.2)
H25: at (-0.015, -2.348, 1.261); force (6.6, -7.2, 23.4)
H26: at (-0.553, -2.931, 3.601); force (-25.0, 18.2, 6.9)
H27: at (1.081, -2.786, 3.432); force (-51.4, 60.7, 9.1)
H28: at (0.076, -1.353, 4.149); force (1.4, 72.2, 75.1)
H29: at (3.551, 0.099, 0.421); force (37.9, -33.9, -16.8)
H30: at (2.630, 1.088, 1.213); force (-24.4, -1.2, 18.0)
H31: at (1.926, 1.005, -2.727); force (-46.6, 57.7, -95.0)
H32: at (1.977, -0.519, -1.837); force (33.5, 102.7, -16.7)
H33: at (-2.283, -1.755, -0.467); force (-17.4, -47.7, 12.5)
H34: at (-2.185, -0.640, -2.569); force (-51.1, -69.3, -110.4)

**CN(/C=C\CF)C[N+](=O)[O-]**

Energy above the relaxed shape: 183.0 kcal/mol

C1: at (-1.348, -1.209, 1.105); force (-183.1, 123.6, -50.7)
N2: at (-0.466, -0.392, 0.489); force (82.5, -2.6, -7.1)
C3: at (0.310, -1.177, -0.621); force (-136.5, 115.6, 149.1)
C4: at (1.488, -0.824, -0.740); force (176.3, -35.4, -204.4)
C5: at (2.453, -0.018, -0.126); force (36.7, 42.3, -39.6)
F6: at (2.177, 1.586, -0.811); force (23.6, -75.8, 28.7)
C7: at (-0.790, 1.129, 0.537); force (261.2, -212.4, -294.3)
N8: at (-1.560, 1.324, -0.645); force (-29.0, 117.0, 128.4)
O9: at (-1.928, 2.506, -0.508); force (-21.2, 14.6, -57.5)
O10: at (-1.954, 0.449, -1.272); force (-39.9, -67.6, -99.2)
H11: at (-1.863, -0.556, 1.843); force (2.1, -19.6, 2.4)
H12: at (-1.315, -2.100, 1.461); force (53.3, -129.7, 55.6)
H13: at (-2.339, -1.443, 0.345); force (40.4, 12.2, 29.3)
H14: at (-0.355, -1.775, -1.056); force (-44.4, -59.9, -52.4)
H15: at (1.914, -1.188, -1.895); force (-20.3, 7.7, 73.6)
H16: at (3.563, -0.439, -0.216); force (-57.5, 43.1, 1.2)
H17: at (2.028, 0.168, 0.778); force (2.6, 25.4, 74.8)
H18: at (-1.025, 1.508, 1.319); force (-76.5, 98.5, 215.7)
H19: at (0.348, 1.459, 0.046); force (-70.4, 3.0, 46.5)

**CS(=O)(=O)O[C@H]1CCC[C@H]1S**

Energy above the relaxed shape: 209.5 kcal/mol

C1: at (-2.049, -1.457, 1.718); force (-93.6, -144.2, 65.8)
S2: at (-1.776, 0.100, 1.581); force (194.4, 86.1, 187.0)
O3: at (-2.526, 0.814, 0.741); force (-138.2, 81.1, -112.4)
O4: at (-1.460, 0.618, 2.939); force (-30.7, -32.9, -71.5)
O5: at (-0.339, 0.121, 0.913); force (49.2, 9.9, -9.7)
C6: at (-0.185, 0.170, -0.526); force (-153.9, -285.4, 48.0)
C7: at (0.069, 1.282, -1.169); force (-250.6, 90.3, -193.4)
C8: at (1.297, 1.568, -1.022); force (362.3, 144.0, -53.9)
C9: at (2.159, 0.248, -0.838); force (-327.7, 112.6, 291.5)
C10: at (0.972, -0.622, -0.997); force (63.6, -141.0, 5.6)
S11: at (1.411, -2.413, -0.131); force (-19.0, 4.2, -107.5)
H12: at (-3.269, -1.436, 2.155); force (81.4, -7.0, -15.9)
H13: at (-2.249, -1.907, 0.751); force (14.8, -7.6, -2.6)
H14: at (-1.290, -2.050, 2.468); force (-49.2, 38.4, -49.1)
H15: at (-1.249, -0.478, -0.893); force (66.9, 47.0, 12.4)
H16: at (-0.329, 1.267, -2.323); force (19.6, -13.7, 59.0)
H17: at (-0.560, 1.959, -0.775); force (-52.5, 72.3, 23.5)
H18: at (1.905, 2.121, -1.973); force (-46.9, -23.4, 48.3)
H19: at (1.378, 2.352, -0.271); force (22.2, -10.2, 11.0)
H20: at (2.385, 0.462, 0.366); force (-2.4, -35.7, -66.1)
H21: at (2.891, 0.143, -1.269); force (303.4, -45.9, -190.6)
H22: at (0.922, -1.064, -2.050); force (-11.9, 25.6, 29.8)
H23: at (1.380, -2.008, 1.021); force (-1.3, 35.4, 90.8)